## Calculated reaction thermochemistry (gas phase, 298.15 K, ±0.03 eV)

| reaction | type | reaction enthalpy (eV) | Gibbs energy of reaction (eV) |
| --- | --- | --- | --- |
| CC(=O)C1CCCC(CO)C1 + ClCl → CC(=O)C1CC(Cl)CC(CO)C1 + Cl | chlorination of a saturated carbon | -1.379 | -1.358 |
| CC(=O)C1CCCC(CO)C1 + CN → CN=C(C)C1CCCC(CO)C1 + O | imine formation with methylamine | -0.004 | 0.062 |
| CC(=O)C1CCCC(CO)C1 + C#N → CC(O)(C#N)C1CCCC(CO)C1 | addition of hydrogen cyanide to the carbonyl group | -0.475 | 0.051 |
| CC(=O)C1CCCC(CO)C1 → CC(=O)C1CCCC(C=O)C1 + [H][H] | loss of hydrogen from the alcohol | 0.731 | 0.367 |
| CC(=O)C1CCCC(CO)C1 + O → CC(O)(O)C1CCCC(CO)C1 | hydration of the carbonyl group | -0.202 | 0.336 |
| CC(=O)C1CCCC(CO)C1 + ClCl → CC(=O)C1CCCC(C(O)Cl)C1 + Cl | chlorination of a saturated carbon | -1.499 | -1.455 |
| CC(=O)C1CCCC(CO)C1 + C → CC(=O)C1CCCC(C)C1 + CO | exchange of groups with methane | 0.234 | 0.160 |
| CC(=O)C1CCCC(CO)C1 + NO → CC(=NO)C1CCCC(CO)C1 + O | oxime formation | -0.464 | -0.385 |
| CC(=O)C1CCCC(Cl)C1 + CO → COC(C)(O)C1CCCC(Cl)C1 | addition of methanol to the carbonyl group | -0.361 | 0.242 |
| CC(=O)C1CCCC(Cl)C1 + CN → CN=C(C)C1CCCC(Cl)C1 + O | imine formation with methylamine | -0.023 | 0.038 |
| CC(=O)C1CCCC(Cl)C1 + O → CC(=O)C1CCCC(O)C1 + Cl | exchange of chlorine for hydroxyl | 0.261 | 0.282 |
| CC(=O)C1CCCC(Cl)C1 + ClCl → CC(=O)C1CCCC(Cl)C1Cl + Cl | chlorination of a saturated carbon | -1.292 | -1.244 |
| CC(=O)C1CCCC(Cl)C1 + NO → CC(=NO)C1CCCC(Cl)C1 + O | oxime formation | -0.469 | -0.392 |
| CC(=O)C1CCCC(Cl)C1 + C → CC1CCCC(Cl)C1 + CC=O | exchange of groups with methane | 0.367 | 0.284 |
| CC(=O)C1CCCC(Cl)C1 + ClCl → CC(=O)C1CCC(Cl)C(Cl)C1 + Cl | chlorination of a saturated carbon | -1.309 | -1.283 |
| CC(=O)C1CCCC(Cl)C1 + C → CC + O=CC1CCCC(Cl)C1 | exchange of groups with methane | 0.418 | 0.391 |
| CC(=O)C1CCCC(OO)C1 + ClCl → CC(=O)C1CCCC(OO)C1Cl + Cl | chlorination of a saturated carbon | -1.322 | -1.274 |
| CC(=O)C1CCCC(OO)C1 → CC(=O)C1CCCC(=O)C1 + O | loss of water from the hydroperoxide | -2.602 | -3.086 |
| CC(=O)C1CCCC(OO)C1 + C → CC1CCCC(OO)C1 + CC=O | exchange of groups with methane | 0.382 | 0.300 |
| CC(=O)C1CCCC(OO)C1 + CSC → CC(=O)C1CCCC(O)C1 + CS(C)=O | oxidation of dimethyl sulfide by the hydroperoxide | -1.936 | -1.912 |
| CC(=O)C1CCCC(OO)C1 + ClCl → CC(=O)C1CCC(Cl)C(OO)C1 + Cl | chlorination of a saturated carbon | -1.292 | -1.249 |
| CC(=O)C1CCCC(OO)C1 + O → CC(O)(O)C1CCCC(OO)C1 | hydration of the carbonyl group | -0.190 | 0.341 |
| CC(=O)C1CCCC(OO)C1 + CO → COC(C)(O)C1CCCC(OO)C1 | addition of methanol to the carbonyl group | -0.344 | 0.261 |
| CC(=O)C1CCCC(OO)C1 + CN → CN=C(C)C1CCCC(OO)C1 + O | imine formation with methylamine | -0.044 | 0.074 |